## Bond dissociation enthalpies of CN(C)C1(Cl)CCC1N (computed, isolated molecules, 298.15 K, some bonds left out, ±2 kJ/mol)

| bond | radicals formed | bond dissociation enthalpy (kJ/mol) |
| --- | --- | --- |
| C-N | [CH3] + C[N]C1(Cl)CCC1N | 340.4 |
| C-Cl | CN(C)[C]1CCC1N + [Cl] | 355.0 |
| C-N | C[N]C + NC1CC[C]1Cl | 360.6 |
| C-H | [CH2]N(C)C1(Cl)CCC1N + [H] | 409.1 |
| N-H | CN(C)C1(Cl)CCC1[NH] + [H] | 420.9 |
| C-H | CN(C)C1(Cl)C[CH]C1N + [H] | 425.8 |
| C-H | CN(C)C1(Cl)[CH]CC1N + [H] | 427.9 |